Acidities, computed (isolated molecules, 298.15 K, ±0.02 eV)

c1nc2c(o1)CCCCN2

ion formed: atom | deprotonation enthalpy (eV)
c1nc2c(o1)CCCC[N-]2: N | 16.069

C=CCC(O)C=COC

C=CCC([O-])C=COC: O | 16.033

CC(=O)c1nc(C(N)=O)c[nH]1

CC(=O)c1nc(C(N)=O)c[n-]1: N | 14.413
[CH2-]C(=O)c1nc(C(N)=O)c[nH]1: C | 15.212
CC(=O)c1nc(C([NH-])=O)c[nH]1: N | 15.571

ON=Cc1nncc(B(O)O)c1S

ON=Cc1nncc(B(O)O)c1[S-]: S | 13.112
[O-]N=Cc1nncc(B(O)O)c1S: O | 14.725

CC(=O)C=CCN(C)C

[CH2-]C(=O)C=CCN(C)C: C | 15.760

O=C(OCF)C(O)Cl

O=C(OCF)[C-](O)Cl: C | 15.595